Geometry and vibrations, calculated (isolated molecules, Å, at the energy minimum):

C[Si](C)(C)/C=C/c1cccc(CO)c1, C12H18OSi

Vibrational wavenumbers, cm⁻¹: 10, 33, 51, 63, 72, 126, 153, 166, 170, 178, 180, 186, 211, 227, 264, 296, 299, 312, 395, 433, 446, 529, 579, 616, 632, 676, 697, 701, 704, 741, 748, 755, 791, 802, 842, 864, 866, 891, 908, 928, 961, 992, 1004, 1016, 1017, 1067, 1116, 1174, 1184, 1211, 1227, 1275, 1286, 1287, 1294, 1301, 1346, 1352, 1380, 1422, 1458, 1460, 1462, 1470, 1471, 1478, 1480, 1512, 1517, 1625, 1650, 1657, 3024, 3027, 3027, 3028, 3089, 3108, 3108, 3109, 3111, 3112, 3114, 3115, 3127, 3172, 3178, 3192, 3200, 3836
Zero-point energy: 167.8 kcal/mol
Entropy at 298.15 K (vibrations below 60 cm^-1 counted as 60): 556.4 J/(mol K)
Rotational constants (GHz): 1.051, 0.255, 0.221

32
C[Si](C)(C)/C=C/c1cccc(CO)c1 C12H18OSi
C 0.7628 -0.1972 -0.7143
H 3.7747 0.6900 0.2003
H 0.0646 1.9961 2.5560
C -0.6988 0.5046 1.2165
C 3.5517 1.0216 -0.8146
H -4.4872 -0.4485 -0.3623
H 1.2979 -0.1863 -3.9057
H 4.0135 -1.8618 -2.3260
O -4.3397 -1.3255 -0.0022
C 3.0871 -1.8560 -1.7495
C -2.9440 -0.2785 1.7091
C -1.9216 1.4016 3.1069
H 1.5976 1.4727 -3.3920
H 3.3077 -2.2378 -0.7522
H -1.7648 -0.9880 0.0831
C -0.7778 1.3585 2.3206
H 2.9261 0.4815 -4.0003
H -4.9987 -0.8305 1.9065
C -1.7948 -0.3131 0.9275
H 2.3945 -2.5509 -2.2267
C 2.0138 0.4649 -3.4020
H 4.4937 1.0649 -1.3636
H -3.8990 -2.1961 1.7455
H 1.3151 1.1470 0.7965
C 0.5314 0.5003 0.4106
H 3.1538 2.0357 -0.7599
H -0.0369 -0.8341 -1.0875
H -1.9712 2.0736 3.9521
H -3.9024 0.6263 3.4050
Si 2.3601 -0.1365 -1.6667
C -3.0057 0.5884 2.7999
C -4.1036 -1.1869 1.3894

C[Si](C)(C)/C=C\c1cccc(CO)c1, C12H18OSi

Vibrational wavenumbers, cm⁻¹: 22, 32, 41, 66, 102, 127, 146, 160, 163, 176, 199, 214, 220, 228, 244, 299, 317, 398, 415, 456, 476, 523, 578, 606, 656, 678, 683, 698, 702, 706, 726, 754, 782, 791, 817, 864, 865, 879, 916, 937, 958, 994, 1004, 1012, 1017, 1070, 1115, 1159, 1184, 1210, 1216, 1267, 1287, 1290, 1298, 1300, 1342, 1380, 1405, 1419, 1457, 1460, 1461, 1468, 1472, 1476, 1478, 1510, 1515, 1620, 1648, 1654, 3024, 3025, 3025, 3029, 3083, 3089, 3104, 3106, 3109, 3110, 3115, 3123, 3129, 3171, 3179, 3200, 3210, 3834
Zero-point energy: 167.9 kcal/mol
Entropy at 298.15 K (vibrations below 60 cm^-1 counted as 60): 547.3 J/(mol K)
Rotational constants (GHz): 0.870, 0.410, 0.324

32
C[Si](C)(C)/C=C\c1cccc(CO)c1 C12H18OSi
C 2.2346 2.3020 -0.7943
H -3.0399 -0.1974 -1.2251
C -1.3330 0.9854 -0.6282
H -3.1111 2.1204 -0.2282
H 1.0388 -1.2981 2.6400
H 2.5490 3.3139 -1.0638
C 0.7338 2.2607 -0.6509
H 2.7032 2.0580 0.1591
C 0.3315 -0.8275 1.9539
C -2.0357 2.1595 -0.3414
H -1.9144 4.2650 0.0372
Si -0.1603 -2.0611 0.6394
C 0.0195 3.4163 -0.3444
H 2.0685 -2.9966 0.1659
C -1.6381 -1.5022 -0.3721
O 2.7408 1.3473 -1.7108
H -0.5370 -0.5118 2.5335
H -2.3353 -2.3087 -0.5965
H 1.7737 -1.6255 -0.8968
H -1.0428 -4.3785 0.7602
H 0.6015 0.1715 -1.0750
H 0.8020 0.0648 1.5448
H 2.3504 1.5258 -2.5690
C -0.7415 -3.6236 1.4883
H -1.5971 -3.4241 2.1353
C -1.3623 3.3641 -0.1904
H 0.0506 -4.0524 2.1039
C -2.0586 -0.2869 -0.7664
H 1.0130 -3.1816 -1.2330
H 0.5402 4.3597 -0.2401
C 0.0495 1.0582 -0.7989
C 1.3071 -2.4966 -0.4364

C[Si](C)(C)/C=C/c1cccc(F)c1, C11H15FSi

Vibrational wavenumbers, cm⁻¹: 15, 52, 70, 75, 151, 154, 171, 178, 181, 181, 216, 218, 247, 294, 304, 368, 452, 465, 524, 572, 584, 630, 677, 687, 701, 703, 742, 751, 756, 791, 802, 835, 863, 867, 890, 891, 911, 975, 988, 1015, 1019, 1096, 1167, 1179, 1222, 1286, 1288, 1288, 1295, 1298, 1342, 1354, 1458, 1460, 1462, 1471, 1471, 1478, 1484, 1519, 1629, 1652, 1658, 3027, 3027, 3028, 3106, 3108, 3109, 3110, 3113, 3114, 3115, 3130, 3182, 3202, 3211, 3221
Zero-point energy: 142.0 kcal/mol
Entropy at 298.15 K (vibrations below 60 cm^-1 counted as 60): 516.1 J/(mol K)
Rotational constants (GHz): 1.484, 0.275, 0.250

28
C[Si](C)(C)/C=C/c1cccc(F)c1 C11H15FSi
H -0.2117 -1.7856 -5.4835
C 0.8436 -0.6255 3.4334
C -0.4654 -0.0644 -0.4115
H -1.6367 1.4946 3.5058
H -2.1358 0.2462 2.3684
H -1.4684 0.2349 -0.1193
C -1.4915 1.1177 2.4922
C -0.2798 -1.4413 -4.4628
C 1.3715 2.2038 2.4378
H 0.7689 -0.2607 4.4591
H 1.8809 -0.9161 3.2597
F 2.0307 -1.7627 -4.2145
H 0.2277 -1.5213 3.3479
C 0.8450 -0.9514 -2.3667
C -0.3674 -0.5484 -1.7965
H -1.8290 1.8907 1.8006
C 0.8592 -1.3832 -3.6756
H -2.3887 -1.0801 -4.4809
H 1.3043 2.5863 3.4576
C 0.5294 0.0401 0.4853
H 2.4195 1.9768 2.2366
H -2.4668 -0.2923 -2.1421
H 1.0670 2.9998 1.7578
C -1.4827 -1.0449 -3.8935
Si 0.3041 0.6862 2.2174
C -1.5256 -0.6020 -2.5761
H 1.7708 -0.9307 -1.8114
H 1.5270 -0.2665 0.1750

C[Si](C)(C)/C=C\c1cccc(S(C)(=O)=O)c1, C12H18O2SSi

Vibrational wavenumbers, cm⁻¹: 18, 27, 36, 51, 98, 119, 122, 146, 161, 168, 175, 204, 212, 221, 226, 238, 260, 280, 316, 320, 394, 427, 439, 474, 496, 537, 561, 584, 658, 673, 686, 696, 699, 705, 708, 735, 775, 784, 787, 827, 865, 868, 875, 906, 942, 947, 975, 979, 1004, 1011, 1014, 1104, 1117, 1173, 1184, 1194, 1249, 1288, 1293, 1300, 1306, 1339, 1351, 1375, 1402, 1455, 1457, 1459, 1460, 1461, 1463, 1470, 1474, 1478, 1508, 1612, 1637, 1649, 3025, 3025, 3029, 3059, 3093, 3103, 3106, 3108, 3111, 3118, 3128, 3129, 3165, 3175, 3179, 3199, 3213, 3214
Zero-point energy: 171.4 kcal/mol
Entropy at 298.15 K (vibrations below 60 cm^-1 counted as 60): 585.6 J/(mol K)
Rotational constants (GHz): 0.651, 0.295, 0.235

34
C[Si](C)(C)/C=C\c1cccc(S(C)(=O)=O)c1 C12H18O2SSi
O 3.6735 1.7171 -1.1466
H 0.3935 -3.7252 0.0276
C -0.7548 -1.2336 -1.8869
H -2.2689 3.0469 0.0696
C 0.3058 0.8961 0.4686
H -2.8543 1.0671 1.5832
C -1.2575 2.6632 0.0344
H -0.2028 -3.1692 1.5893
S 2.9591 1.0483 -0.0997
H 3.0721 1.1374 2.2529
C 3.6491 1.5707 1.4408
O 2.8706 -0.3837 -0.0731
C -2.2475 -0.7912 0.8126
H 1.8640 3.5448 -0.9839
C 0.0878 -2.8408 0.5904
C -2.1030 0.5310 1.0096
C 1.3164 1.6897 -0.0584
H -3.1214 -1.2204 1.3011
H 0.9644 -2.1980 0.6773
H -0.4632 4.4377 -0.8707
H -1.5299 -0.6035 -2.3254
H -3.4782 -2.8748 -1.2072
H -0.5208 -2.0236 -2.6034
C -2.6245 -3.3104 -0.6859
C -0.2406 3.4494 -0.4949
H 4.6705 1.1964 1.4533
H -2.2065 -4.0913 -1.3227
H -2.9959 -3.7856 0.2236
H 0.1436 -0.6320 -1.7579
C 1.0610 2.9633 -0.5545
C -1.0062 1.3672 0.4969
Si -1.3367 -2.0127 -0.2927
H 0.5422 -0.0862 0.8511
H 3.6390 2.6563 1.4819

C[Si](C)(C)c1cccc(/C=C/C2CCC2)c1, C15H22Si

Vibrational wavenumbers, cm⁻¹: 12, 20, 46, 60, 84, 96, 112, 154, 156, 172, 183, 190, 194, 200, 248, 252, 254, 287, 342, 370, 379, 443, 502, 559, 578, 630, 658, 676, 700, 701, 703, 710, 767, 769, 780, 798, 803, 855, 862, 863, 864, 911, 916, 924, 932, 939, 951, 989, 993, 996, 1013, 1039, 1105, 1109, 1136, 1180, 1194, 1204, 1232, 1244, 1256, 1257, 1266, 1283, 1285, 1287, 1291, 1295, 1309, 1331, 1354, 1392, 1443, 1457, 1459, 1461, 1469, 1470, 1478, 1481, 1491, 1509, 1517, 1615, 1636, 1701, 3026, 3026, 3026, 3052, 3054, 3060, 3068, 3107, 3108, 3110, 3111, 3113, 3113, 3115, 3119, 3127, 3133, 3135, 3155, 3170, 3173, 3193
Zero-point energy: 204.6 kcal/mol
Entropy at 298.15 K (vibrations below 60 cm^-1 counted as 60): 583.4 J/(mol K)
Rotational constants (GHz): 0.792, 0.198, 0.171

38
C[Si](C)(C)c1cccc(/C=C/C2CCC2)c1 C15H22Si
C -0.1109 -1.0437 5.5479
C 0.0084 -1.6156 3.4687
C 0.4948 -2.5151 -1.3796
H 0.0051 -2.7066 3.5074
H -2.0273 -1.6414 4.4748
H 0.4838 -0.5956 -4.1644
H 1.7259 1.9673 -4.3197
C 0.2115 -1.5515 -0.4102
H -0.2412 0.5188 -0.0898
H 1.3061 3.5994 -3.8000
C 1.0220 -1.0541 4.5001
C 0.1340 -1.9595 0.9976
H 0.1096 -0.0713 1.9247
H 0.1343 -3.0317 1.1716
H -1.2508 1.3465 -4.8739
C 0.0093 -0.2301 -0.8307
C 0.5941 -2.1678 -2.7226
H 0.1194 2.9611 -0.4814
H -1.5806 2.5987 -0.7953
H -1.6918 2.9748 -4.3632
C 0.4039 -0.8499 -3.1140
C 0.1025 0.1456 -2.1710
C 1.4216 2.5684 -3.4615
H 1.3139 -0.0391 4.2280
C -1.1168 -1.0543 4.3778
H 0.8185 -2.9265 -3.4600
C 0.0865 -1.1492 2.0626
H -0.1515 -0.2127 6.2475
H 1.9158 -1.6406 4.7001
C -1.5158 1.9575 -4.0098
C -0.6559 2.9586 -1.2489
H -2.4527 1.5722 -3.6062
H -0.1432 -1.9794 6.1038
H 2.2326 2.5394 -2.7329
Si -0.1649 1.9174 -2.7195
H -1.3764 -0.0395 4.0742
H -0.8179 3.9928 -1.5573
H 0.6443 -3.5432 -1.0749

C[Si](C)(C)c1cccc(/C=C\C2CCC2)c1, C15H22Si

Vibrational wavenumbers, cm⁻¹: 15, 32, 43, 68, 94, 101, 140, 155, 160, 172, 178, 190, 198, 201, 219, 255, 272, 328, 351, 374, 421, 471, 508, 578, 597, 629, 675, 686, 694, 702, 703, 718, 747, 767, 771, 790, 794, 820, 858, 862, 866, 903, 913, 925, 940, 942, 962, 988, 994, 998, 1014, 1042, 1104, 1106, 1140, 1142, 1193, 1204, 1225, 1239, 1256, 1265, 1268, 1276, 1286, 1287, 1289, 1294, 1304, 1344, 1351, 1431, 1448, 1457, 1458, 1460, 1469, 1470, 1477, 1481, 1490, 1512, 1516, 1612, 1637, 1684, 3022, 3026, 3028, 3050, 3054, 3066, 3068, 3102, 3106, 3108, 3110, 3112, 3113, 3114, 3117, 3127, 3132, 3154, 3166, 3167, 3175, 3194
Zero-point energy: 204.9 kcal/mol
Entropy at 298.15 K (vibrations below 60 cm^-1 counted as 60): 574.9 J/(mol K)
Rotational constants (GHz): 0.607, 0.318, 0.234

38
C[Si](C)(C)c1cccc(/C=C\C2CCC2)c1 C15H22Si
H 1.2768 -1.6569 -0.9740
H 2.6590 -2.6296 -0.4699
C 3.4258 -1.1542 2.3789
C 1.0012 0.4609 1.4467
H 1.1206 -3.4912 2.0718
C -2.0040 0.5857 -3.4776
C 1.5581 1.5721 2.0871
H -0.7613 -1.2023 -3.6894
C -1.8034 -0.9441 -3.5059
H -0.8293 3.8913 1.4419
H 4.1160 -0.4078 1.9836
C -0.3187 2.9369 1.4398
C -1.7573 0.5504 -1.9490
C -0.8938 1.8551 0.7637
C -2.1769 2.0345 0.0685
H -0.6907 0.6564 -1.7476
H -1.5633 -1.6360 -1.3522
C 2.1966 -1.6448 -0.3856
H -2.4373 -1.5300 -4.1666
C -2.5553 1.4605 -1.0840
Si 1.8387 -1.2134 1.3980
H 2.8691 -0.9148 -0.8379
H 1.3336 3.6456 2.6037
H -2.8693 2.7238 0.5396
H 2.5090 1.4834 2.5972
H -3.1899 -1.0986 -1.8185
C 0.6836 -2.4925 2.1195
H -3.0411 0.8487 -3.6897
C -2.1234 -0.9593 -1.9967
H 0.4594 -2.2704 3.1634
H 3.9286 -2.1219 2.3427
H -3.5518 1.6920 -1.4490
H 3.2359 -0.9181 3.4267
H -0.7048 -0.2268 0.3321
C -0.2299 0.6266 0.8009
C 0.8979 2.7983 2.0920
H -0.2625 -2.5171 1.5764
H -1.3462 1.2076 -4.0805